# Reaction energies, computed (gas phase, 298.15 K, ±0.9 kcal/mol)

reaction: ΔH (kcal/mol) | Gibbs energy of reaction (kcal/mol)
- CS(=O)(=O)N1CCOC(Cc2ccccc2)C1 + ClCl -> CS(=O)(=O)N1CCOC(Cc2ccc(Cl)cc2)C1 + Cl: -29.8 | -28.8
- CS(=O)(=O)N1CCOC(Cc2ccccc2)C1 + C -> CC1CN(S(C)(=O)=O)CCO1 + Cc1ccccc1: 2.3 | -1.0
- CS(=O)(=O)N1CCOC(Cc2ccccc2)C1 + O[N+](=O)[O-] -> CS(=O)(=O)N1CCOC(Cc2cccc([N+](=O)[O-])c2)C1 + O: -30.9 | -29.1
- CS(=O)(=O)N1CCOC(Cc2ccccc2)C1 + ClCl -> CS(=O)(=O)N1CC(Cl)OC(Cc2ccccc2)C1 + Cl: -32.3 | -31.5
- CC(=O)NC1CCN(NC(C)=O)C(=O)C1 + O -> CC(=O)NC1CCN(N)C(=O)C1 + CC(=O)O: 5.7 | 2.1
- CC(=O)NC1CCN(NC(C)=O)C(=O)C1 + ClCl -> CC(=O)NC1CC(=O)N(NC(C)=O)CC1Cl + Cl: -28.1 | -27.6
- CC(=O)NC1CCN(NC(C)=O)C(=O)C1 + ClCl -> CC(=O)NN1CCC(NC(=O)CCl)CC1=O + Cl: -25.2 | -24.3
- CC(=O)NC1CCN(NC(C)=O)C(=O)C1 + C -> CC + CC(=O)NN1CCC(NC=O)CC1=O: 9.4 | 8.9